Calculated positions (pm), a relaxed molecule. Atoms in no particular order

23
C8H8N2O4S
C 137.9 -37.6 53.1
O 87.8 -199.2 425.6
H 49.8 398.0 -125.5
N 39.8 37.0 -156.6
C 0.7 -134.0 222.6
S 128.4 181.7 -168.3
C 25.6 -24.0 -28.3
H 211.4 -104.8 244.1
O -14.3 56.9 -375.3
H 234.1 -4.3 17.2
C -24.6 -19.5 -265.1
H -40.6 280.1 -28.4
H -207.6 -155.0 180.5
O -123.6 -230.4 390.7
H -77.5 300.9 -202.5
C -112.2 -121.8 143.2
H -60.1 7.1 -444.0
C -99.4 -65.9 16.8
O -83.2 -124.7 -262.5
N -12.8 -192.3 356.4
H -186.0 -56.3 -46.7
C 125.9 -92.7 179.7
C 0.6 301.0 -126.9

Bonds of each atom but hydrogen, with their lengths:
C1: C7 139.4, H10 107.9, C22 138.6
O2: N20 122.3
N4: S6 170.1, C7 142.8, C11 138.2
C5: C16 138.6, N20 146.6, C22 138.6
S6: N4 170.1, C23 179.7
C7: C1 139.4, N4 142.8, C18 139.3
O9: C11 134.5, H17 96.4
C11: N4 138.2, O9 134.5, O19 120.4
O14: N20 122.1
C16: C5 138.6, H13 107.7, C18 138.8
C18: C7 139.3, C16 138.8, H21 107.8
O19: C11 120.4
N20: O2 122.3, C5 146.6, O14 122.1
C22: C1 138.6, C5 138.6, H8 107.7
C23: H3 108.8, S6 179.7, H12 108.8, H15 108.7

Double bonds: C11=O19, O14=N20
Aromatic bonds: C1:C7, C1:C22, C5:C16, C5:C22, C7:C18, C16:C18

SMILES: CSN(C(=O)O)c1ccc([N+](=O)[O-])cc1

Atoms in the order of the SMILES: C23, S6, N4, C11, O19, O9, C7, C18, C16, C5, N20, O14, O2, C22, C1